# Calculated reaction energies (isolated molecules, 298.15 K, ±0.03 eV)

| reaction | type | reaction enthalpy (eV) | ΔG (eV) |
| --- | --- | --- | --- |
| CSC1(S(N)(=O)=O)OCCCS1 + hydrogen peroxide (OO) → CSC1(S(N)(=O)=O)OCCCS1=O + water (O) | oxidation of the sulfur atom with hydrogen peroxide | -2.195 | -2.114 |
| CSC1(S(N)(=O)=O)OCCCS1 + hydrogen peroxide (OO) → CS(=O)C1(S(N)(=O)=O)OCCCS1 + water (O) | oxidation of the sulfur atom with hydrogen peroxide | -2.175 | -2.090 |